Dissociation curves of fluorobenzene (Fc1ccccc1) and dimethyl sulfone (CS(C)(=O)=O), C···S (calculated, isolated molecules, molecules kept rigid in the shapes that they have in contact, zero with the same shapes far apart, ±0.004 eV)

distance (Å),energy (eV)
3.46,-0.099
3.66,-0.200
3.86,-0.223
4.06,-0.211
4.26,-0.185
4.56,-0.144
4.86,-0.109
5.36,-0.069
5.86,-0.045
6.86,-0.021
7.86,-0.012
9.86,-0.005